Conformers of FC(F)(F)O[C@@H]1CC[C@H](Cl)OC1 (calculated, isolated molecules, atoms numbered as in the SMILES, hydrogens last, ±0.4 kJ/mol):

{"conformer": "1", "shape": "F1-C2-O5-C6 -56°; C2-O5-C6-C7 -137°; O5 on C6 equatorial; Cl10 on C9 axial", "energy_above_the_lowest_kj_per_mol": 0.0}
{"conformer": "2", "shape": "F1-C2-O5-C6 177°; C2-O5-C6-C7 -108°; O5 on C6 equatorial; Cl10 on C9 axial", "energy_above_the_lowest_kj_per_mol": 0.2}
{"conformer": "3", "shape": "F1-C2-O5-C6 -165°; C2-O5-C6-C7 -69°; O5 on C6 equatorial; Cl10 on C9 axial", "energy_above_the_lowest_kj_per_mol": 3.5}
{"conformer": "4", "shape": "F1-C2-O5-C6 -73°; C2-O5-C6-C7 38°; O5 on C6 equatorial; Cl10 on C9 axial", "energy_above_the_lowest_kj_per_mol": 12.2}
{"conformer": "5", "shape": "F1-C2-O5-C6 57°; C2-O5-C6-C7 -104°; O5 on C6 axial; Cl10 on C9 equatorial", "energy_above_the_lowest_kj_per_mol": 15.9}